## Calculated enthalpies of isomers (gas phase, 298.15 K)

### C7H10O4S (±0.5 kcal/mol)

isomer: enthalpy above the lowest of these (kcal/mol)
- C=C/C=C/C(=O)OCS(C)(=O)=O: 31.7
- CC(=O)CCC(=S)OCC(=O)O: 0.0
- C[S@](=O)[C@@H](C=O)/C=C\CC(=O)O: 26.9
- CS(=O)(=O)/C=C/[C@H](C=O)[C@H]1CO1: 63.8
- C[S@](=O)[C@H](O)/C=C/C(=O)[C@H]1CO1: 66.2
- C=C[C@H]1C[C@H](S(C)(=O)=O)C(=O)O1: 17.1
- C=C/C=C(\CO)C(=O)S(C)(=O)=O: 44.9
- C=C[C@H](O/C=C\[S@](C)=O)C(=O)O: 48.1

### C10H13N3O2 (±0.7 kcal/mol)

- CN(C)C/N=C/c1ccc([N+](=O)[O-])cc1: 111.7
- CN(CC(N)=O)C(=O)Cc1ccncc1: 14.5
- CO/C(CC(N)=O)=N/Cc1ccncc1: 32.7
- CN(/C=C\N)Cc1ccc([N+](=O)[O-])cc1: 110.6
- CN(C)CC(=O)O/N=C/c1ccncc1: 80.2
- NC(=O)CC(=O)NCc1ccc(N)cc1: 0.0
- C/N=C(/CCN)c1ccc([N+](=O)[O-])cc1: 103.8
- CN(C)[C@H]1N[C@@H]1c1ccc([N+](=O)[O-])cc1: 122.0
- CN(C)/C=N/Cc1ccc([N+](=O)[O-])cc1: 104.2
- NCCC(=O)O/N=C/c1ccc(N)cc1: 57.0
- CN(/C=C/c1ccc(N)cc1)C[N+](=O)[O-]: 103.2
- CN(C)[C@H]1CN1c1ccc([N+](=O)[O-])cc1: 126.6

### C3H4N2S (±0.16 kcal/mol)

- N#C/C=N/CS: 0.3
- N#C/C=N\CS: 0.0